# Geometry of Cc1ncnnc1N, C4H6N4 (calculated, gas phase, Å, at the energy minimum)

14
Cc1ncnnc1N C4H6N4
C -0.718 -1.658 -0.115
C 0.053 -0.444 0.283
N 0.900 -0.511 1.287
C 1.543 0.632 1.590
N 1.410 1.795 0.984
N 0.562 1.873 -0.048
C -0.111 0.789 -0.398
N -1.027 0.924 -1.416
H -0.489 -2.471 0.567
H -1.789 -1.453 -0.095
H -0.460 -1.968 -1.130
H 2.241 0.602 2.413
H -1.194 0.111 -1.983
H -0.920 1.778 -1.938

Rotational constants (GHz): 3.362, 2.427, 1.424